Conformers, calculated (isolated molecules, atoms numbered as in the SMILES, hydrogens last, ±0.1 kcal/mol)

C1CC[C@H]2CSCC[C@@H]2SC1

{"conformer": "1", "shape": "C3 on C4 equatorial; S10 on C9 equatorial", "delta_e_kcal_per_mol": 0.00}
{"conformer": "2", "shape": "C3 on C4 equatorial; S10 on C9 equatorial", "delta_e_kcal_per_mol": 2.59}
{"conformer": "3", "shape": "differs in other angles", "delta_e_kcal_per_mol": 5.62}
{"conformer": "4", "shape": "differs in other angles", "delta_e_kcal_per_mol": 6.39}

C1CC[C@H]2CSCCC[C@@H]2OC1

{"conformer": "1", "shape": "differs in other angles", "delta_e_kcal_per_mol": 0.00}
{"conformer": "2", "shape": "differs in other angles", "delta_e_kcal_per_mol": 1.16}
{"conformer": "3", "shape": "differs in other angles", "delta_e_kcal_per_mol": 2.26}
{"conformer": "4", "shape": "differs in other angles", "delta_e_kcal_per_mol": 2.41}
{"conformer": "5", "shape": "differs in other angles", "delta_e_kcal_per_mol": 3.27}

C1CC[C@H]2CSCN[C@H]2CC1

{"conformer": "1", "shape": "C3 on C4 axial; C10 on C9 equatorial", "delta_e_kcal_per_mol": 0.00}
{"conformer": "2", "shape": "differs in other angles", "delta_e_kcal_per_mol": 2.45}
{"conformer": "3", "shape": "differs in other angles", "delta_e_kcal_per_mol": 4.45}
{"conformer": "4", "shape": "C3 on C4 equatorial; C10 on C9 axial", "delta_e_kcal_per_mol": 6.57}
{"conformer": "5", "shape": "differs in other angles", "delta_e_kcal_per_mol": 6.78}